**Bond lengths and angles, calculated (gas phase, atoms numbered as in the SMILES, hydrogens last)**

**CO[C@]1(CCO)CO[C@@H](C=O)C1**

bond,length (Å)
C1-O2,1.416
O2-C3,1.431
C3-C4,1.522
C4-C5,1.523
C5-O6,1.413
C3-C7,1.529
C7-O8,1.423
O8-C9,1.424
C9-C10,1.522
C10=O11,1.205
C9-C12,1.529
C12-C3,1.544

angle,value (degrees)
C1-O2-C3,117.0
O2-C3-C4,105.7
O2-C3-C7,111.6
O2-C3-C12,111.8
C4-C3-C7,112.1
C4-C3-C12,113.6
C7-C3-C12,102.2
C3-C4-C5,114.2
C4-C5-O6,113.1
C3-C7-O8,106.1
C7-O8-C9,105.7
O8-C9-C10,108.4
O8-C9-C12,107.2
C10-C9-C12,113.2

**CO[C@]1(CF)CCO[C@H]1C(C)(C)C**

bond,length (Å)
C1-O2,1.417
O2-C3,1.412
C3-C4,1.519
C4-F5,1.395
C3-C6,1.537
C6-C7,1.530
C7-O8,1.430
O8-C9,1.419
C9-C10,1.535
C10-C11,1.527
C10-C12,1.529
C10-C13,1.533
C9-C3,1.545

angle,value (degrees)
C1-O2-C3,115.7
O2-C3-C4,112.7
O2-C3-C6,113.4
O2-C3-C9,107.2
C4-C3-C6,110.8
C4-C3-C9,112.6
C6-C3-C9,99.3
C3-C4-F5,111.0
C3-C6-C7,103.4
C6-C7-O8,106.8
C7-O8-C9,108.6
O8-C9-C10,109.1
O8-C9-C3,103.8
C10-C9-C3,123.5

**CO[C@]1(CN)[C@@H](/C=C/NO)[C@H]([N+](=O)[O-])OC[C@H]1S(C)(=O)=O**

bond,length (Å)
C1-O2,1.422
O2-C3,1.440
C3-C4,1.531
C4-N5,1.451
C3-C6,1.541
C6-C7,1.505
C7=C8,1.333
C8-N9,1.398
N9-O10,1.420
C6-C11,1.526
C11-N12,1.544
N12=O13,1.214
N12-O14,1.222
C11-O15,1.373
O15-C16,1.424
C16-C17,1.527
C17-S18,1.810
S18-C19,1.773
S18=O20,1.434
S18=O21,1.435
C17-C3,1.549

angle,value (degrees)
C1-O2-C3,117.5
O2-C3-C4,110.2
O2-C3-C6,109.0
O2-C3-C17,99.3
C4-C3-C6,111.3
C4-C3-C17,114.7
C6-C3-C17,111.7
C3-C4-N5,115.3
C3-C6-C7,112.6
C3-C6-C11,110.5
C7-C6-C11,111.8
C6-C7-C8,124.5
C7-C8-N9,126.0
C8-N9-O10,111.9

**CO[C@]1(CN)[C@@H](/C=C/NO)[C@@H]([N+](=O)[O-])OC[C@@H]1S(C)(=O)=O**

bond,length (Å)
C1-O2,1.421
O2-C3,1.427
C3-C4,1.536
C4-N5,1.463
C3-C6,1.551
C6-C7,1.500
C7=C8,1.335
C8-N9,1.398
N9-O10,1.417
C6-C11,1.529
C11-N12,1.505
N12=O13,1.226
N12-O14,1.210
C11-O15,1.385
O15-C16,1.420
C16-C17,1.530
C17-S18,1.800
S18-C19,1.765
S18=O20,1.435
S18=O21,1.434
C17-C3,1.540

angle,value (degrees)
C1-O2-C3,118.2
O2-C3-C4,113.3
O2-C3-C6,109.5
O2-C3-C17,103.7
C4-C3-C6,110.4
C4-C3-C17,112.3
C6-C3-C17,107.4
C3-C4-N5,112.1
C3-C6-C7,113.7
C3-C6-C11,107.4
C7-C6-C11,111.3
C6-C7-C8,120.8
C7-C8-N9,126.5
C8-N9-O10,111.9